A molecule relaxed and distorted, calculated positions (Å). Atoms in the order of the SMILES, hydrogens last

C/C(=N\O)[N+](=O)[O-]

9.80 eV higher:
Positions:
C1 -0.70 -0.08 1.22
C2 0.40 -0.05 -0.23
N3 -0.38 0.32 -1.32
O4 -1.29 0.87 -1.57
N5 1.37 -0.65 -0.07
O6 1.89 -1.03 0.99
O7 2.39 -0.93 -1.03
H8 -0.89 -0.96 1.61
H9 -1.58 0.47 0.73
H10 -0.04 0.79 1.91
H11 -1.49 1.16 -2.33

Relaxed:
Positions:
C1 -0.59 0.07 1.09
C2 0.19 -0.07 -0.16
N3 -0.09 0.28 -1.35
O4 -1.34 0.87 -1.42
N5 1.53 -0.69 -0.05
O6 1.87 -0.98 1.09
O7 2.19 -0.88 -1.05
H8 -0.74 -0.90 1.54
H9 -1.55 0.53 0.86
H10 -0.05 0.69 1.80
H11 -1.42 1.07 -2.36